## Conformers of CCc1ccc2cc(C#Cn3ccnn3)nnc2c1 (calculated, isolated molecules, atoms numbered as in the SMILES, hydrogens last, machine-learned potential, ±0.4 kJ/mol)

conformer,shape,relative energy (kJ/mol)
1,C1-C2-C3-C4 -73°,0.0
2,C1-C2-C3-C4 -73°,0.3